## Computed dissociation curves (gas phase, molecules kept rigid in the shapes that they have in contact, zero with the same shapes far apart, machine-learned potential, ±0.4 kJ/mol)

### N#CCO and acetic acid (CC(=O)O), H···O

| distance (Å) | interaction energy (kJ/mol) |
| --- | --- |
| 1.44 | -19.0 |
| 1.64 | -40.5 |
| 1.84 | -45.1 |
| 2.04 | -42.6 |
| 2.24 | -37.6 |
| 2.54 | -29.5 |
| 2.84 | -22.6 |
| 3.34 | -14.5 |
| 3.84 | -9.6 |
| 4.84 | -4.6 |
| 5.84 | -2.4 |
| 7.84 | -0.9 |

### C[C@@H](Cl)Br and dimethyl sulfide (CSC), Br···S

| distance (Å) | interaction energy (kJ/mol) |
| --- | --- |
| 3.79 | -13.3 |
| 3.99 | -19.6 |
| 4.19 | -21.1 |
| 4.39 | -20.2 |
| 4.59 | -18.1 |
| 4.89 | -14.3 |
| 5.19 | -10.9 |
| 5.69 | -6.7 |
| 6.19 | -4.2 |
| 7.19 | -1.7 |
| 8.19 | -0.8 |
| 10.19 | -0.3 |

### C=CCOC=N and water (O), N···H

| distance (Å) | interaction energy (kJ/mol) |
| --- | --- |
| 1.57 | -12.3 |
| 1.77 | -28.2 |
| 1.97 | -31.7 |
| 2.17 | -29.9 |
| 2.37 | -26.0 |
| 2.67 | -19.8 |
| 2.97 | -14.5 |
| 3.47 | -8.6 |
| 3.97 | -5.2 |
| 4.97 | -2.1 |
| 5.97 | -1.0 |
| 7.97 | -0.4 |

### acetone (CC(C)=O) and ethylene oxide (C1CO1), C···O

| distance (Å) | interaction energy (kJ/mol) |
| --- | --- |
| 2.47 | -12.2 |
| 2.67 | -23.1 |
| 2.87 | -25.6 |
| 3.07 | -24.2 |
| 3.27 | -21.3 |
| 3.57 | -16.7 |
| 3.87 | -12.7 |
| 4.37 | -8.1 |
| 4.87 | -5.3 |
| 5.87 | -2.5 |
| 6.87 | -1.4 |
| 8.87 | -0.6 |